Acidities (calculated, gas phase, 298.15 K, ±0.02 eV)

C=CCCN(C)c1cnnc(SC)c1N:

ion formed                  atom  deprotonation enthalpy (eV)
C=CCCN(C)c1cnnc(SC)c1[NH-]  N     15.183

N#CCC(Cl)CCS:

ion formed       atom  deprotonation enthalpy (eV)
N#CCC(Cl)CC[S-]  S     14.719

CC(C)CCCCO:

ion formed     atom  deprotonation enthalpy (eV)
CC(C)CCCC[O-]  O     16.245